**Computed deprotonation enthalpies (isolated molecules, 298.15 K, machine-learned potential, ±0.5 kcal/mol)**

O=C(O)c1cocn1:

ion formed: atom; deprotonation enthalpy (kcal/mol)
O=C([O-])c1cocn1: O; 339.9

O=C(O)c1nc(S)co1:

O=C(O)c1nc([S-])co1: S; 325.5
O=C([O-])c1nc(S)co1: O; 331.8

O=Cc1coc(O)n1:

O=Cc1coc([O-])n1: O; 322.6